Calculated positions (Å), relaxed molecules. Atoms in the order of the SMILES, hydrogens last

OB(O)c1cccc(/C=C\Cl)c1

Bonds of each atom but hydrogen, with their lengths:
O1: B2 1.367, H13 0.958
B2: O1 1.367, O3 1.368, C4 1.558
O3: B2 1.368, H14 0.957
C4: B2 1.558, C5 1.400, C12 1.396
C5: C4 1.400, C6 1.389, H15 1.081
C6: C5 1.389, C7 1.389, H16 1.081
C7: C6 1.389, C8 1.400, H17 1.077
C8: C7 1.400, C9 1.464, C12 1.399
C9: C8 1.464, C10 1.336, H18 1.085
C10: C9 1.336, Cl11 1.725, H19 1.079
Cl11: C10 1.725
C12: C4 1.396, C8 1.399, H20 1.084

Double bond: C9=C10
Aromatic bonds: C4:C5, C4:C12, C5:C6, C6:C7, C7:C8, C8:C12

Angles: O1–B2–O3 124°, O1–B2–C4 118°, O3–B2–C4 118°, B2–C4–C5 121°, B2–C4–C12 121°, C5–C4–C12 118°, C4–C5–C6 120°, C5–C6–C7 121°, C6–C7–C8 120°, C7–C8–C9 125°, C7–C8–C12 118°, C9–C8–C12 117°, C8–C9–C10 132°, C9–C10–Cl11 127°, C4–C12–C8 122°

atom x y z
O1 0.879 0.567 -3.609
B2 0.003 0.806 -2.587
O3 -1.138 1.549 -2.715
C4 0.328 0.195 -1.191
C5 1.467 -0.595 -0.998
C6 1.749 -1.130 0.252
C7 0.901 -0.900 1.328
C8 -0.251 -0.121 1.166
C9 -1.206 0.188 2.232
C10 -1.422 -0.361 3.431
Cl11 -0.577 -1.698 4.120
C12 -0.509 0.422 -0.097
H13 0.643 0.953 -4.453
H14 -1.296 1.910 -3.587
H15 2.130 -0.781 -1.831
H16 2.637 -1.730 0.396
H17 1.142 -1.316 2.292
H18 -1.889 0.999 2.001
H19 -2.200 0.007 4.081
H20 -1.391 1.037 -0.233

C=CCC[C@@H](Cl)c1ccco1

Bonds of each atom but hydrogen, with their lengths:
C1: C2 1.332, H12 1.080, H13 1.082
C2: C1 1.332, C3 1.498, H14 1.086
C3: C2 1.498, C4 1.531, H15 1.092, H16 1.090
C4: C3 1.531, C5 1.521, H17 1.089, H18 1.090
C5: C4 1.521, Cl6 1.809, C7 1.478, H19 1.087
Cl6: C5 1.809
C7: C5 1.478, C8 1.357, O11 1.362
C8: C7 1.357, C9 1.431, H20 1.076
C9: C8 1.431, C10 1.355, H21 1.074
C10: C9 1.355, O11 1.359, H22 1.074
O11: C7 1.362, C10 1.359

Double bond: C1=C2
Aromatic bonds: C7:C8, C7:O11, C8:C9, C9:C10, C10:O11

Angles: C1–C2–C3 124°, C2–C3–C4 113°, C3–C4–C5 112°, C4–C5–Cl6 109°, C4–C5–C7 113°, Cl6–C5–C7 110°, C5–C7–C8 132°, C5–C7–O11 117°, C8–C7–O11 110°, C7–C8–C9 106°, C8–C9–C10 106°, C9–C10–O11 111°, C7–O11–C10 107°

atom x y z
C1 -1.181 1.711 1.809
C2 -0.596 0.598 2.250
C3 -0.633 -0.718 1.536
C4 0.760 -1.205 1.128
C5 1.421 -0.265 0.131
Cl6 3.090 -0.867 -0.220
C7 0.655 -0.112 -1.124
C8 0.256 0.978 -1.826
C9 -0.493 0.486 -2.942
C10 -0.488 -0.864 -2.826
O11 0.204 -1.250 -1.722
H12 -1.121 2.637 2.362
H13 -1.738 1.716 0.881
H14 -0.039 0.626 3.182
H15 -1.073 -1.474 2.190
H16 -1.273 -0.641 0.657
H17 0.692 -2.195 0.679
H18 1.405 -1.285 2.003
H19 1.557 0.724 0.562
H20 0.470 2.002 -1.575
H21 -0.968 1.057 -3.718
H22 -0.910 -1.657 -3.414

CC(C)(C)[C@@H]1C[C@@H]1/C=C\CCl

Bonds of each atom but hydrogen, with their lengths:
C1: C2 1.528, H12 1.091, H13 1.091, H14 1.092
C2: C1 1.528, C3 1.526, C4 1.531, C5 1.522
C3: C2 1.526, H15 1.091, H16 1.090, H17 1.088
C4: C2 1.531, H18 1.090, H19 1.091, H20 1.091
C5: C2 1.522, C6 1.496, C7 1.522, H21 1.085
C6: C5 1.496, C7 1.511, H22 1.081, H23 1.079
C7: C5 1.522, C6 1.511, C8 1.480, H24 1.081
C8: C7 1.480, C9 1.338, H25 1.084
C9: C8 1.338, C10 1.487, H26 1.082
C10: C9 1.487, Cl11 1.801, H27 1.087, H28 1.084
Cl11: C10 1.801

Double bond: C8=C9

Angles: C1–C2–C3 109°, C1–C2–C4 109°, C1–C2–C5 108°, C3–C2–C4 108°, C3–C2–C5 115°, C4–C2–C5 107°, C2–C5–C6 125°, C2–C5–C7 127°, C6–C5–C7 60°, C5–C6–C7 61°, C5–C7–C6 59°, C5–C7–C8 124°, C6–C7–C8 120°, C7–C8–C9 126°, C8–C9–C10 125°, C9–C10–Cl11 110°

atom x y z
C1 -1.311 -0.959 1.007
C2 0.038 -1.338 0.397
C3 1.154 -0.936 1.357
C4 0.100 -2.855 0.199
C5 0.131 -0.704 -0.983
C6 1.398 -0.296 -1.666
C7 0.388 0.764 -1.291
C8 0.735 1.773 -0.265
C9 -0.046 2.784 0.132
C10 -1.432 3.022 -0.350
Cl11 -2.589 2.945 1.028
H12 -1.379 0.118 1.167
H13 -1.451 -1.456 1.968
H14 -2.131 -1.258 0.351
H15 1.048 -1.505 2.282
H16 2.140 -1.157 0.947
H17 1.109 0.120 1.615
H18 -0.012 -3.369 1.154
H19 -0.696 -3.195 -0.465
H20 1.056 -3.149 -0.237
H21 -0.611 -1.125 -1.653
H22 2.305 -0.300 -1.078
H23 1.533 -0.538 -2.709
H24 -0.210 1.140 -2.109
H25 1.723 1.702 0.175
H26 0.326 3.484 0.869
H27 -1.556 4.014 -0.776
H28 -1.761 2.274 -1.063

CC(=O)NC/N=C/c1ccccc1

Bonds of each atom but hydrogen, with their lengths:
C1: C2 1.507, H14 1.087, H15 1.087, H16 1.088
C2: C1 1.507, O3 1.217, N4 1.366
O3: C2 1.217
N4: C2 1.366, C5 1.442, H17 1.003
C5: N4 1.442, N6 1.454, H18 1.094, H19 1.087
N6: C5 1.454, C7 1.274
C7: N6 1.274, C8 1.467, H20 1.095
C8: C7 1.467, C9 1.394, C13 1.398
C9: C8 1.394, C10 1.391, H21 1.083
C10: C9 1.391, C11 1.390, H22 1.079
C11: C10 1.390, C12 1.395, H23 1.081
C12: C11 1.395, C13 1.386, H24 1.081
C13: C8 1.398, C12 1.386, H25 1.080

Double bonds: C2=O3, N6=C7
Aromatic bonds: C8:C9, C8:C13, C9:C10, C10:C11, C11:C12, C12:C13

Angles: C1–C2–O3 122°, C1–C2–N4 116°, O3–C2–N4 122°, C2–N4–C5 120°, N4–C5–N6 111°, C5–N6–C7 116°, N6–C7–C8 122°, C7–C8–C9 119°, C7–C8–C13 121°, C9–C8–C13 119°, C8–C9–C10 120°, C9–C10–C11 120°, C10–C11–C12 120°, C11–C12–C13 120°, C8–C13–C12 120°

atom x y z
C1 -0.788 -3.393 -2.427
C2 -1.354 -2.294 -1.565
O3 -1.733 -1.235 -2.031
N4 -1.443 -2.573 -0.231
C5 -1.805 -1.530 0.697
N6 -0.653 -0.698 1.005
C7 -0.678 0.479 0.519
C8 0.416 1.436 0.717
C9 0.333 2.694 0.122
C10 1.352 3.625 0.295
C11 2.461 3.298 1.066
C12 2.551 2.040 1.662
C13 1.535 1.113 1.491
H14 -0.543 -4.293 -1.869
H15 -1.516 -3.634 -3.198
H16 0.107 -3.019 -2.920
H17 -0.946 -3.370 0.121
H18 -2.620 -0.957 0.246
H19 -2.152 -1.995 1.616
H20 -1.524 0.826 -0.083
H21 -0.533 2.940 -0.480
H22 1.280 4.597 -0.168
H23 3.253 4.020 1.206
H24 3.415 1.789 2.261
H25 1.585 0.135 1.946